# Bond lengths and angles, computed (isolated molecules, atoms numbered as in the SMILES, hydrogens last)

## NC(=O)[C@@H]1C[C@](CO)(CSc2c[nH]cn2)c2[nH]nnc2N1

| bond | length (Å) |
| --- | --- |
| N1-C2 | 1.353 |
| C2=O3 | 1.215 |
| C2-C4 | 1.523 |
| C4-C5 | 1.535 |
| C5-C6 | 1.545 |
| C6-C7 | 1.539 |
| C7-O8 | 1.404 |
| C6-C9 | 1.535 |
| C9-S10 | 1.823 |
| S10-C11 | 1.747 |
| C11:C12 | 1.369 |
| C12:N13 | 1.374 |
| N13:C14 | 1.353 |
| C14:N15 | 1.313 |
| C6-C16 | 1.492 |
| C16:N17 | 1.359 |
| N17:N18 | 1.336 |
| N18:N19 | 1.312 |
| N19:C20 | 1.353 |
| C20-N21 | 1.396 |
| N21-C4 | 1.466 |
| N15:C11 | 1.379 |
| C20:C16 | 1.370 |

| angle | value (degrees) |
| --- | --- |
| N1-C2-O3 | 123.9 |
| N1-C2-C4 | 115.0 |
| O3-C2-C4 | 121.1 |
| C2-C4-C5 | 107.6 |
| C2-C4-N21 | 111.4 |
| C5-C4-N21 | 110.2 |
| C4-C5-C6 | 114.4 |
| C5-C6-C7 | 110.4 |
| C5-C6-C9 | 106.7 |
| C5-C6-C16 | 105.7 |
| C7-C6-C9 | 111.2 |
| C7-C6-C16 | 109.7 |
| C9-C6-C16 | 112.9 |
| C6-C7-O8 | 112.3 |

## C=COc1ccc([Si](C)(C)C)cc1OC(F)(F)F

| bond | length (Å) |
| --- | --- |
| C1=C2 | 1.326 |
| C2-O3 | 1.372 |
| O3-C4 | 1.360 |
| C4:C5 | 1.391 |
| C5:C6 | 1.390 |
| C6:C7 | 1.399 |
| C7-Si8 | 1.876 |
| Si8-C9 | 1.866 |
| Si8-C10 | 1.867 |
| Si8-C11 | 1.867 |
| C7:C12 | 1.400 |
| C12:C13 | 1.383 |
| C13-O14 | 1.395 |
| O14-C15 | 1.348 |
| C15-F16 | 1.332 |
| C15-F17 | 1.319 |
| C15-F18 | 1.337 |
| C13:C4 | 1.394 |

| angle | value (degrees) |
| --- | --- |
| C1-C2-O3 | 121.0 |
| C2-O3-C4 | 117.0 |
| O3-C4-C5 | 123.8 |
| O3-C4-C13 | 117.5 |
| C5-C4-C13 | 118.7 |
| C4-C5-C6 | 119.7 |
| C5-C6-C7 | 122.2 |
| C6-C7-Si8 | 120.9 |
| C6-C7-C12 | 117.2 |
| Si8-C7-C12 | 121.9 |
| C7-Si8-C9 | 109.1 |
| C7-Si8-C10 | 108.7 |
| C7-Si8-C11 | 108.8 |
| C9-Si8-C10 | 110.2 |